Calculated positions (Å) and forces (eV/Å, ±0.009), a distorted molecule. Atoms in the order of the SMILES, hydrogens last

## CC(=O)OCC(C#N)C#N

Energy above the relaxed shape: 0.55 eV

16
positions, forces
C -1.73 -1.79 -1.24 -0.30 -0.11 -0.55
C -1.25 -0.51 -0.61 -0.02 -1.91 0.76
O -1.56 0.58 -0.94 -0.20 1.57 -0.40
O -0.41 -0.76 0.46 -0.98 -1.26 -1.34
C 0.03 0.36 1.12 1.14 1.04 1.16
C 1.11 1.10 0.25 0.97 -0.13 2.97
C 1.62 2.24 1.10 -3.08 -6.96 -5.77
N 1.97 3.09 1.71 2.55 6.14 4.58
C 2.22 0.18 -0.06 2.47 -2.27 -1.28
N 3.07 -0.59 -0.38 -2.71 2.45 1.13
H -2.45 -1.58 -2.06 0.49 0.03 0.76
H -2.18 -2.47 -0.50 0.23 0.33 -0.18
H -0.87 -2.29 -1.69 0.03 -0.12 0.12
H -0.80 1.06 1.29 0.44 -0.25 0.15
H 0.49 -0.02 2.08 -0.60 0.76 -1.16
H 0.65 1.42 -0.65 -0.42 0.67 -0.95

Bond to hydrogen, length, relaxed length, force on H away from its neighbour:
C1–H11 1.11 1.09 -0.87
C1–H12 1.10 1.08 -0.42
C1–H13 1.09 1.08 0.03
C5–H14 1.10 1.09 -0.47
C5–H15 1.13 1.09 -1.48
C6–H16 1.06 1.09 1.19